**Molecules in contact (computed, isolated molecules, best geometry found, against the relaxed molecules far apart, from a machine-learned potential, ±0.1 kcal/mol)**

{"pair": "NCN1CC1 with benzonitrile, N#Cc1ccccc1", "energy_gained_on_contact_kcal_per_mol": 6.4, "closest_contact": "N···H 2.44 Å"}
{"pair": "CC(Br)Br with c1cnc[nH]1", "energy_gained_on_contact_kcal_per_mol": 5.7, "closest_contact": "H···N 2.21 Å"}

17
CC(Br)Br and c1cnc[nH]1, energy gained on contact 5.7 kcal/mol
C -1.61 2.46 -1.60
C -1.48 1.23 -0.74
Br -2.47 -0.25 -1.51
Br -2.11 1.58 1.06
H -2.64 2.77 -1.68
H -1.22 2.25 -2.59
H -1.02 3.27 -1.15
H -0.47 0.86 -0.62
C 1.79 -2.50 0.82
C 1.59 -1.67 -0.24
N 1.12 -0.45 0.19
C 1.04 -0.55 1.49
N 1.44 -1.77 1.93
H 2.14 -3.51 0.89
H 1.75 -1.88 -1.28
H 0.69 0.22 2.16
H 1.46 -2.08 2.88